Tautomers, computed (isolated molecules, 298.15 K, ±1.9 kJ/mol)

| tautomer A | tautomer B | ΔH (A to B) (kJ/mol) | ΔG (A to B) (kJ/mol) |
| --- | --- | --- | --- |
| CP(C)OC(=O)CC(=O)O | CP(C)OC(O)=CC(=O)O | 31 | 35 |
| CP(C)OC(=O)CC(=O)O | CP(C)OC(=O)C=C(O)O | 30 | 34 |
| CS(=O)OC(=O)CC(=O)O | CS(=O)OC(=O)C=C(O)O | 30 | 35 |
| CS(=O)OC(=O)CC(=O)O | CS(=O)OC(O)=CC(=O)O | 30 | 35 |
| CSOC(=O)CC(=O)O | CSOC(O)=CC(=O)O | 35 | 41 |
| CSOC(=O)CC(=O)O | CSOC(=O)C=C(O)O | 31 | 36 |